# Computed reaction thermochemistry (gas phase, 298.15 K, ±3 kJ/mol)

| reaction | ΔH (kJ/mol) | ΔG (kJ/mol) |
| --- | --- | --- |
| C=Cc1cccc(S(=O)(=O)NCN)c1 + nitric acid (O[N+](=O)[O-]) → C=Cc1cc(S(=O)(=O)NCN)ccc1[N+](=O)[O-] + water (O) | -102.6 | -94.6 |
| C=Cc1cccc(S(=O)(=O)NCN)c1 + hydrogen bromide (Br) → NCNS(=O)(=O)c1cccc(CCBr)c1 | -62.5 | -14.4 |
| CC(=O)ON1CCC(C)CC1=O + chlorine (ClCl) → CC(=O)ON1C(=O)CC(C)CC1Cl + hydrogen chloride (Cl) | -123.2 | -121.1 |
| CC(=O)ON1CCC(C)CC1=O + methane (C) → ethane (CC) + CC1CCN(OC=O)C(=O)C1 | 46.4 | 44.9 |
| C1CC2OCOCC2N1 + chlorine (ClCl) → ClC1OCC2NCCC2O1 + hydrogen chloride (Cl) | -122.1 | -119.9 |
| C1CC2OCOCC2N1 + chlorine (ClCl) → ClC12COCOC1CCN2 + hydrogen chloride (Cl) | -145.0 | -142.2 |
| N#CC1COOC1 + chlorine (ClCl) → N#CC1(Cl)COOC1 + hydrogen chloride (Cl) | -99.3 | -96.5 |
| N#CC1COOC1 + water (O) → NC(=O)C1COOC1 | -82.0 | -34.8 |